**Computed conformers (gas phase, atoms numbered as in the SMILES, hydrogens last, machine-learned potential, ±0.004 eV)**

C[S@](=O)[C@@H]1CC[C@@H](Oc2ccccc2)CC1:

| conformer | shape | ΔE (eV) |
| --- | --- | --- |
| 1 | C1-S2-C4-C5 -71°; C6-C7-O8-C9 -162°; C7-O8-C9-C10 4°; S2 on C4 equatorial; O8 on C7 equatorial | 0.000 |
| 2 | C1-S2-C4-C5 -73°; C6-C7-O8-C9 -78°; C7-O8-C9-C10 -3°; S2 on C4 equatorial; O8 on C7 equatorial | 0.002 |
| 3 | C1-S2-C4-C5 62°; C6-C7-O8-C9 -161°; C7-O8-C9-C10 -179°; S2 on C4 equatorial; O8 on C7 equatorial | 0.040 |
| 4 | C1-S2-C4-C5 -177°; C6-C7-O8-C9 -76°; C7-O8-C9-C10 1° | 0.145 |
| 5 | C1-S2-C4-C5 -70°; C6-C7-O8-C9 63°; C7-O8-C9-C10 -94°; S2 on C4 equatorial; O8 on C7 equatorial | 0.149 |

CCOCOCS:

| conformer | shape | ΔE (eV) |
| --- | --- | --- |
| 1 | C1-C2-O3-C4 179°; C2-O3-C4-O5 69°; O3-C4-O5-C6 65°; C4-O5-C6-S7 72°; O5-C6-S7-H17 68° | 0.000 |
| 2 | C1-C2-O3-C4 179°; C2-O3-C4-O5 -68°; O3-C4-O5-C6 -68°; C4-O5-C6-S7 91°; O5-C6-S7-H17 -75° | 0.029 |
| 3 | C1-C2-O3-C4 -180°; C2-O3-C4-O5 67°; O3-C4-O5-C6 65°; C4-O5-C6-S7 172°; O5-C6-S7-H17 74° | 0.104 |
| 4 | C1-C2-O3-C4 179°; C2-O3-C4-O5 173°; O3-C4-O5-C6 -64°; C4-O5-C6-S7 -67°; O5-C6-S7-H17 -68° | 0.108 |
| 5 | C1-C2-O3-C4 -179°; C2-O3-C4-O5 -72°; O3-C4-O5-C6 174°; C4-O5-C6-S7 -74°; O5-C6-S7-H17 -69° | 0.131 |

C#Cc1ccnc(C(C)C)c1:

| conformer | shape | ΔE (eV) |
| --- | --- | --- |
| 1 | N6-C7-C8-C9 -61° | 0.000 |
| 2 | N6-C7-C8-C9 -118° | 0.036 |

N[SiH2]CC=O:

| conformer | shape | ΔE (eV) |
| --- | --- | --- |
| 1 | H6-N1-Si2-C3 76°; N1-Si2-C3-C4 63°; Si2-C3-C4-O5 -90° | 0.000 |
| 2 | H6-N1-Si2-C3 65°; N1-Si2-C3-C4 -60°; Si2-C3-C4-O5 6° | 0.015 |
| 3 | H6-N1-Si2-C3 -64°; N1-Si2-C3-C4 -177°; Si2-C3-C4-O5 -94° | 0.044 |
| 4 | H6-N1-Si2-C3 -152°; N1-Si2-C3-C4 -173°; Si2-C3-C4-O5 -96° | 0.048 |